**Calculated geometry (gas phase, Å, at the energy minimum)**

COc1ccc2ccc(C(C)=O)cc2n1, C12H11NO2:

Rotational constants (GHz): 1.295, 0.347, 0.275

26
COc1ccc2ccc(C(C)=O)cc2n1
C 2.5396 1.2808 1.3043
H -0.9870 -0.3346 -1.4312
N 1.1620 0.8096 -0.6247
C -1.7544 -1.1259 0.4210
H 1.8530 2.5954 -2.3893
H -4.1472 -2.1531 -1.8826
H -3.2908 -0.5955 -1.9371
H -2.3979 -2.0879 -2.1959
C 0.2985 0.1426 0.2047
C 1.6855 0.6207 2.1306
O 3.1028 2.0121 -0.8385
C 2.2175 1.3426 -0.0831
H 1.8858 0.5471 3.1911
H -2.2609 -1.7850 2.4014
C 0.5140 0.0203 1.5941
H 3.6166 2.6536 -2.6692
H -0.2495 -0.7701 3.4486
C -2.9814 -1.7552 -0.1562
H 3.4428 1.7559 1.6543
C -1.5348 -1.2444 1.8128
O -3.7647 -2.3442 0.5614
C -0.8506 -0.4432 -0.3651
C -3.2219 -1.6415 -1.6399
C 2.8019 2.0886 -2.2304
H 2.7453 1.0935 -2.6650
C -0.4240 -0.6823 2.3841

C#CCC(=O)CC(=O)CC#N, C8H7NO2:

Rotational constants (GHz): 1.591, 0.776, 0.657

18
C#CCC(=O)CC(=O)CC#N
H 2.3380 1.5386 -2.1148
C -2.0915 -1.1739 1.1425
H -0.3373 -1.9169 2.0647
C -0.3167 0.8134 -0.0795
C -0.6598 -1.4532 1.1349
C 1.9989 0.9462 -1.2685
C 0.1974 -0.2221 0.9008
O 0.8052 2.8652 -0.5672
H -0.8406 0.3143 -0.8978
C -3.2673 -0.9128 1.1421
H -4.3067 -0.6964 1.1443
H 2.7937 0.9198 -0.5231
C 0.8064 1.6630 -0.6236
O 1.2652 -0.0873 1.4512
N 1.3789 -1.4942 -1.9676
C 1.6943 -0.4191 -1.6823
H -0.4228 -2.1419 0.3175
H -1.0351 1.4574 0.4265

C[C@H](CC(=O)O)OC(=O)CS, C6H10O4S:

Rotational constants (GHz): 1.643, 0.452, 0.406

21
C[C@H](CC(=O)O)OC(=O)CS
H 0.0174 1.3242 -0.7025
O -1.8690 3.0578 -0.1581
H -1.5781 0.5995 -0.7973
C -0.3477 -0.1712 0.8033
H 1.6254 -2.7936 -1.2568
S 1.9826 -1.2650 -3.0196
O -1.3485 2.2486 1.8637
H -2.0229 -0.2288 2.1238
C -1.3597 2.1224 0.6671
C 2.1702 -1.8560 -1.3136
H -2.1740 3.7800 0.4058
H -1.0879 -1.7281 2.0797
H 3.2192 -2.0137 -1.0849
O 2.1854 0.1479 -0.0043
H 0.3571 0.2192 1.5340
C -0.8151 0.9537 -0.1031
C -1.4774 -0.9111 1.4764
H -2.1587 -1.3222 0.7323
C 1.5951 -0.8384 -0.3674
H 2.7466 -0.1782 -2.8617
O 0.3401 -1.1469 -0.0167

NC[C@H](CO)C(F)(F)F, C4H8F3NO:

Rotational constants (GHz): 2.350, 1.158, 0.929

17
NC[C@H](CO)C(F)(F)F
H 1.2941 0.3913 -1.0516
H 1.4091 -0.5073 1.2213
H -0.0108 -1.2266 1.9848
H -0.7853 2.3476 -0.4434
N 0.1624 1.9981 -0.3755
C -0.3871 -0.3573 0.0423
F -1.0755 -1.7456 -1.7424
C -0.4087 -1.7331 -0.5790
H 0.2566 1.5229 1.5550
H 0.7419 2.6269 -0.9140
F -1.0005 -2.6305 0.2160
F 0.8283 -2.1868 -0.8334
H -1.4326 -0.0943 0.2213
C 0.2399 0.6415 -0.9304
O 0.0682 0.7796 2.1457
H -0.2342 0.5549 -1.9102
C 0.3346 -0.3814 1.3936

C=CC[C@H](O)c1ccc(C#N)cc1, C11H11NO:

Rotational constants (GHz): 2.715, 0.335, 0.320

24
C=CC[C@H](O)c1ccc(C#N)cc1
C -2.7005 1.3397 1.1217
H -0.5849 1.6677 2.2264
H -1.2335 1.5084 -0.4243
C 0.2804 -1.7499 -0.3935
C 2.5955 -0.3682 -1.0636
O 0.1095 1.1185 1.8493
H -0.9338 -0.6554 1.6946
C 3.2900 -2.2108 -2.5224
C -0.5170 0.1322 1.0548
H -2.0903 -0.0365 -0.3991
N 4.0492 -2.6833 -3.2584
H -0.6160 -2.2931 -0.1226
H -3.6211 3.0366 1.9737
C 1.6806 0.1959 -0.1853
C -1.6583 0.7445 0.2294
H 1.8692 1.1640 0.2527
H -2.2839 3.3699 0.7418
H -3.3118 0.6446 1.6883
C 2.3475 -1.6263 -1.6128
C -2.8749 2.6508 1.2945
C 0.5154 -0.4879 0.1518
H 1.0026 -3.2987 -1.6968
H 3.5016 0.1584 -1.3256
C 1.1845 -2.3213 -1.2746

COC(=O)COC(=O)[C@H](C)O, C6H10O5:

Rotational constants (GHz): 2.558, 0.557, 0.539

21
COC(=O)COC(=O)[C@H](C)O
O -1.3252 -0.3219 0.3784
H -0.6150 -3.0281 -2.4106
H -1.2774 0.3759 2.2673
H -1.1241 0.2118 -3.1535
O -1.5258 -0.6650 -3.1590
H 0.5899 -1.8223 -1.9333
H -2.4283 -1.5475 -1.5588
O 1.3581 -0.0870 0.7885
C -0.3918 -2.2327 -1.7039
C 0.6339 0.6797 1.3607
C -0.8788 0.6600 1.2977
H -0.3764 -2.6373 -0.6941
H 2.8618 0.8528 2.7336
C -1.4524 -1.1477 -1.8400
C -1.1292 -0.0028 -0.9100
O -0.7261 1.0692 -1.2847
O 1.0380 1.6670 2.1641
H -1.2405 1.6495 1.0277
C 2.4617 1.7696 2.3096
H 2.9228 1.9502 1.3428
H 2.6248 2.6066 2.9775